Computed geometry (isolated molecules, Å, at the energy minimum):

NCC(=O)NCO, C3H8N2O2:

15
NCC(=O)NCO C3H8N2O2
N 0.47 2.01 0.86
C 1.29 1.08 0.09
C 0.51 -0.10 -0.44
O 1.01 -0.88 -1.25
N -0.74 -0.25 0.04
C -1.48 -1.44 -0.33
O -0.88 -2.62 0.13
H 0.01 2.67 0.25
H 1.03 2.54 1.50
H 1.81 1.53 -0.77
H 2.06 0.67 0.74
H -1.00 0.33 0.82
H -1.58 -1.45 -1.41
H -2.47 -1.38 0.13
H -0.05 -2.69 -0.35

Rotational constants (GHz): 5.235, 1.649, 1.372

NCC(=O)NCc1ccc(F)cc1, C9H11FN2O:

24
NCC(=O)NCc1ccc(F)cc1 C9H11FN2O
N 3.25 0.95 -1.32
C 2.14 0.84 -2.27
C 0.79 1.11 -1.64
O -0.21 1.22 -2.34
N 0.79 1.22 -0.30
C -0.43 1.38 0.46
C -1.04 0.07 0.89
C -0.98 -0.35 2.21
C -1.52 -1.58 2.61
C -2.12 -2.36 1.64
F -2.65 -3.54 2.01
C -2.20 -1.98 0.32
C -1.66 -0.76 -0.06
H 4.03 0.38 -1.61
H 3.59 1.90 -1.28
H 2.10 -0.19 -2.63
H 2.22 1.48 -3.14
H 1.66 0.99 0.16
H -1.13 1.92 -0.17
H -0.22 1.99 1.34
H -0.51 0.28 2.96
H -1.49 -1.91 3.63
H -2.69 -2.63 -0.40
H -1.71 -0.43 -1.09

Rotational constants (GHz): 1.730, 0.355, 0.345

NCC(=O)NCc1ccc([N+](=O)[O-])cc1, C9H11N3O3:

26
NCC(=O)NCc1ccc([N+](=O)[O-])cc1 C9H11N3O3
N 1.74 1.93 3.07
C 0.49 1.23 3.33
C -0.44 1.21 2.13
O -1.60 0.84 2.23
N 0.12 1.62 0.97
C -0.61 1.60 -0.28
C -0.48 0.28 -1.01
C -1.14 -0.85 -0.52
C -1.01 -2.07 -1.16
C -0.22 -2.14 -2.30
N -0.09 -3.43 -2.99
O -0.67 -4.39 -2.52
O 0.61 -3.47 -4.00
C 0.44 -1.04 -2.82
C 0.30 0.18 -2.15
H 1.65 2.92 3.28
H 2.48 1.58 3.66
H -0.09 1.61 4.17
H 0.72 0.18 3.54
H 1.11 1.83 1.00
H -1.66 1.79 -0.04
H -0.25 2.41 -0.91
H -1.75 -0.76 0.37
H -1.51 -2.96 -0.81
H 1.04 -1.14 -3.71
H 0.81 1.05 -2.54

Rotational constants (GHz): 1.418, 0.248, 0.239